Isomers (computed, gas phase, 298.15 K)

C5H5ClN2O3 (±0.2 kcal/mol)

isomer,relative enthalpy (kcal/mol)
NC(=O)[C@H]1C(=O)NC(=O)[C@@H]1Cl,0.0
NC(=O)[C@H]1C(=O)NC(=O)[C@H]1Cl,2.5

C11H12FP (±0.6 kcal/mol)

isomer,relative enthalpy (kcal/mol)
CP(C)CC#Cc1ccc(F)cc1,0.0
CP(C)C#CCc1ccc(F)cc1,1.9
CP(C)C1=C[C@H]1c1ccc(F)cc1,17.5

C10H17F3N2O3S (±0.8 kcal/mol)

isomer,relative enthalpy (kcal/mol)
NS(=O)(=O)[C@H]1CC[C@H]2CCNC[C@@H]2[C@@H]1OC(F)(F)F,0.0
NS(=O)(=O)[C@H]1CC[C@H]2COCCC[C@@]2(C(F)(F)F)N1,14.1
CS(=O)(=O)[C@H]1C[C@H]2[C@H](CCN1)CN[C@H]2OC(F)(F)F,14.2